## Computed geometry (isolated molecules, Å, at the energy minimum)

### O=[N+]([O-])c1ccc(/C=C\C=C\CO)cc1, C11H11NO3

26
C11H11NO3
C -0.488 2.133 0.942
C -0.649 2.943 -1.340
H 0.163 -4.216 0.000
H 2.477 -4.289 0.924
O 2.420 -2.416 1.815
C 1.765 -3.585 1.369
H -0.886 0.054 1.222
H -2.066 -0.774 -2.166
H 2.878 -2.026 1.067
C 0.652 -3.332 0.400
H -0.590 3.770 -2.030
C -1.012 0.591 -0.856
O 0.128 4.670 1.660
C -1.343 -0.749 -1.360
H 1.370 -4.066 2.265
H -1.194 -2.822 -1.430
N -0.094 4.512 0.468
H -0.320 2.347 1.985
C -0.415 3.156 0.010
C 0.242 -2.116 0.016
C -0.954 1.659 -1.761
H -1.138 1.472 -2.811
H 0.731 -1.247 0.432
C -0.792 0.852 0.502
C -0.820 -1.922 -0.955
O -0.067 5.402 -0.369

Rotational constants (GHz): 1.123, 0.257, 0.219

### O=[N+]([O-])c1ccc(/C=C/C=C/S)cc1, C10H9NO2S

23
C10H9NO2S
H -1.947 0.007 1.012
H 1.452 3.072 0.825
H 3.596 0.367 -1.686
O 4.681 2.440 -1.205
S -5.214 -2.931 1.183
H -0.377 -1.926 -0.766
C 0.514 -0.022 -0.264
H -4.650 -3.865 0.409
C 2.711 0.585 -1.109
H -2.540 -2.821 -0.118
C 1.491 2.121 0.318
O 3.593 3.810 0.072
C 1.660 -0.314 -1.014
C -1.727 -0.891 0.447
C 0.451 1.211 0.401
N 3.710 2.753 -0.531
C -2.742 -1.917 0.445
C -0.558 -1.012 -0.212
H -0.417 1.468 0.989
C 2.608 1.793 -0.439
C -3.906 -1.783 1.105
H -4.113 -0.882 1.669
H 1.724 -1.262 -1.531

Rotational constants (GHz): 3.170, 0.159, 0.152